# Geometry and vibrations (calculated, gas phase, Å, at the energy minimum)

## CC(=O)OC[SiH2][C@H]1CO1, C5H10O3Si

Frequencies (harmonic, cm-1): 35, 44, 69, 78, 118, 137, 219, 248, 289, 326, 432, 572, 612, 629, 663, 725, 747, 778, 816, 884, 909, 920, 967, 982, 1008, 1069, 1076, 1100, 1165, 1180, 1257, 1276, 1278, 1344, 1348, 1414, 1474, 1483, 1490, 1524, 1775, 2227, 2261, 3047, 3066, 3101, 3128, 3146, 3160, 3182, 3196
Zero-point energy: 383 kJ/mol
Entropy at 298.15 K (vibrations below 60 cm^-1 counted as 60): 438.6 J/(mol K)
Rotational constants (GHz): 3.231, 0.707, 0.642

19
CC(=O)OC[SiH2][C@H]1CO1 C5H10O3Si
C -2.735 -1.409 1.490
C -1.656 -0.668 0.763
O -1.007 -1.110 -0.158
O -1.453 0.550 1.267
C -0.407 1.308 0.614
Si 1.243 0.393 0.396
C 1.578 -0.236 -1.326
C 2.246 0.647 -2.298
O 2.996 -0.352 -1.629
H -3.525 -0.733 1.803
H -2.301 -1.862 2.380
H -3.125 -2.193 0.850
H -0.782 1.650 -0.354
H -0.279 2.180 1.251
H 1.346 -0.659 1.424
H 2.296 1.407 0.633
H 0.986 -1.045 -1.735
H 2.490 1.665 -2.019
H 2.089 0.469 -3.354

## CSCCCCCN, C6H15NS

Frequencies (harmonic, cm-1): 26, 45, 76, 108, 138, 155, 189, 218, 246, 305, 352, 402, 514, 670, 742, 752, 792, 825, 861, 935, 963, 974, 985, 1037, 1061, 1084, 1104, 1123, 1149, 1217, 1246, 1286, 1309, 1323, 1332, 1345, 1358, 1370, 1411, 1438, 1464, 1475, 1490, 1494, 1497, 1512, 1527, 1659, 2978, 3009, 3016, 3023, 3038, 3041, 3053, 3058, 3068, 3085, 3094, 3126, 3143, 3499, 3585
Zero-point energy: 547 kJ/mol
Entropy at 298.15 K (vibrations below 60 cm^-1 counted as 60): 439.4 J/(mol K)
Rotational constants (GHz): 3.934, 0.535, 0.521

23
CSCCCCCN C6H15NS
C -0.810 1.748 -3.035
S 0.070 0.179 -3.109
C -1.018 -0.832 -2.078
C -1.062 -0.455 -0.603
C 0.273 -0.603 0.111
C 0.178 -0.271 1.593
C 1.510 -0.398 2.307
N 1.352 -0.112 3.733
H -0.313 2.420 -3.730
H -1.845 1.622 -3.347
H -0.774 2.186 -2.040
H -0.639 -1.849 -2.193
H -2.017 -0.806 -2.514
H -1.804 -1.094 -0.116
H -1.426 0.570 -0.493
H 0.629 -1.631 -0.008
H 1.014 0.038 -0.371
H -0.196 0.751 1.713
H -0.544 -0.927 2.083
H 2.245 0.250 1.812
H 1.874 -1.422 2.210
H 2.235 -0.218 4.215
H 1.070 0.851 3.860

## c1cc2c(c(CC[C@]34CCN[C@H]3NC4)c1)CCCCC2, C18H26N2

Frequencies (harmonic, cm-1): 23, 45, 55, 87, 95, 112, 135, 154, 192, 235, 256, 266, 313, 340, 352, 355, 375, 397, 415, 452, 481, 486, 501, 544, 565, 586, 612, 627, 652, 655, 708, 762, 790, 798, 802, 828, 847, 851, 856, 892, 898, 915, 924, 936, 941, 946, 968, 978, 982, 988, 1003, 1009, 1019, 1038, 1043, 1051, 1086, 1096, 1104, 1119, 1123, 1146, 1161, 1170, 1182, 1185, 1200, 1212, 1222, 1231, 1242, 1255, 1264, 1275, 1283, 1286, 1288, 1308, 1316, 1335, 1342, 1354, 1368, 1369, 1372, 1379, 1380, 1386, 1394, 1396, 1402, 1442, 1476, 1482, 1486, 1488, 1488, 1495, 1498, 1503, 1505, 1515, 1519, 1522, 1633, 1642, 3010, 3010, 3015, 3015, 3017, 3024, 3026, 3034, 3040, 3045, 3060, 3062, 3063, 3069, 3074, 3079, 3082, 3084, 3099, 3110, 3123, 3168, 3175, 3197, 3532, 3548
Zero-point energy: 1088 kJ/mol
Entropy at 298.15 K (vibrations below 60 cm^-1 counted as 60): 552.5 J/(mol K)
Rotational constants (GHz): 0.739, 0.193, 0.181

46
c1cc2c(c(CC[C@]34CCN[C@H]3NC4)c1)CCCCC2 C18H26N2
C 1.092 -1.052 -2.494
C -0.222 -0.852 -2.895
C -1.251 -0.781 -1.959
C -0.959 -0.892 -0.590
C 0.373 -1.068 -0.178
C 0.771 -1.117 1.277
C 0.788 0.258 1.958
C 1.743 1.260 1.338
C 3.213 0.825 1.338
C 3.987 2.122 1.567
N 3.118 2.830 2.511
C 1.784 2.668 1.989
N 1.527 3.297 0.667
C 1.278 1.973 0.044
C 1.379 -1.161 -1.142
C -2.090 -0.861 0.408
C -3.029 -2.072 0.307
C -4.087 -1.956 -0.785
C -3.552 -1.844 -2.207
C -2.667 -0.615 -2.445
H 1.883 -1.122 -3.227
H -0.458 -0.758 -3.947
H 1.769 -1.554 1.347
H 0.107 -1.779 1.836
H 1.068 0.125 3.007
H -0.219 0.684 1.951
H 3.390 0.146 2.175
H 3.505 0.324 0.417
H 4.972 1.960 1.999
H 4.098 2.664 0.622
H 3.365 3.808 2.598
H 1.034 2.895 2.748
H 0.728 3.915 0.654
H 1.879 1.791 -0.848
H 0.232 1.773 -0.194
H 2.400 -1.320 -0.820
H -2.677 0.054 0.276
H -1.688 -0.817 1.417
H -2.429 -2.973 0.153
H -3.542 -2.194 1.264
H -4.753 -2.820 -0.725
H -4.704 -1.076 -0.576
H -4.403 -1.799 -2.889
H -2.987 -2.743 -2.467
H -2.632 -0.401 -3.514
H -3.133 0.254 -1.970

## O=C(O)C/C=C\C(=O)C[SiH3], C6H10O3Si

Frequencies (harmonic, cm-1): 35, 52, 90, 114, 149, 156, 176, 214, 329, 381, 462, 474, 531, 565, 590, 626, 695, 738, 775, 822, 854, 859, 899, 909, 938, 963, 967, 970, 1014, 1045, 1088, 1154, 1180, 1242, 1264, 1305, 1308, 1435, 1443, 1456, 1491, 1658, 1711, 1836, 2260, 2272, 2283, 3060, 3079, 3130, 3147, 3166, 3184, 3487
Zero-point energy: 395 kJ/mol
Entropy at 298.15 K (vibrations below 60 cm^-1 counted as 60): 441.1 J/(mol K)
Rotational constants (GHz): 2.726, 0.504, 0.476

20
O=C(O)C/C=C\C(=O)C[SiH3] C6H10O3Si
O -1.177 -1.531 3.748
C -0.487 -1.157 2.840
O 0.202 -2.004 2.073
C -0.341 0.316 2.461
C -1.177 0.632 1.257
C -0.788 0.619 -0.027
C 0.575 0.288 -0.491
O 1.333 -0.429 0.153
C 0.985 0.833 -1.819
Si 0.422 -0.297 -3.227
H 0.685 -1.502 1.387
H 0.709 0.532 2.270
H -0.690 0.895 3.311
H -2.206 0.904 1.461
H -1.495 0.918 -0.790
H 0.552 1.819 -1.988
H 2.072 0.895 -1.856
H 1.021 -1.630 -3.055
H 0.855 0.303 -4.501
H -1.049 -0.405 -3.206

## CCOc1cc(C(=O)[C@H]2CC[C@@H]3NCC[C@H]3C2)cnn1, C15H21N3O2

Frequencies (harmonic, cm-1): 13, 42, 45, 66, 86, 94, 116, 128, 166, 174, 187, 215, 224, 254, 263, 320, 335, 336, 351, 417, 428, 441, 469, 508, 548, 581, 596, 652, 681, 694, 738, 756, 785, 799, 813, 819, 834, 867, 887, 909, 922, 936, 939, 946, 965, 986, 1002, 1020, 1031, 1061, 1077, 1079, 1098, 1113, 1120, 1130, 1135, 1152, 1157, 1184, 1186, 1190, 1223, 1240, 1251, 1268, 1277, 1290, 1304, 1306, 1312, 1323, 1330, 1345, 1354, 1368, 1375, 1387, 1402, 1408, 1413, 1424, 1432, 1468, 1475, 1490, 1495, 1495, 1500, 1504, 1507, 1522, 1528, 1580, 1644, 1747, 2971, 2985, 3015, 3022, 3033, 3044, 3049, 3053, 3064, 3065, 3082, 3089, 3091, 3098, 3108, 3118, 3134, 3142, 3201, 3221, 3493
Zero-point energy: 922 kJ/mol
Entropy at 298.15 K (vibrations below 60 cm^-1 counted as 60): 578.1 J/(mol K)
Rotational constants (GHz): 1.276, 0.118, 0.112

41
CCOc1cc(C(=O)[C@H]2CC[C@@H]3NCC[C@H]3C2)cnn1 C15H21N3O2
C 5.635 -4.572 2.028
C 4.793 -3.380 2.404
O 3.825 -3.212 1.354
C 2.954 -2.205 1.491
C 1.996 -2.053 0.478
C 1.103 -1.023 0.621
C 0.042 -0.822 -0.428
O -0.022 -1.595 -1.360
C -0.890 0.361 -0.307
C -0.143 1.626 -0.780
C -1.025 2.876 -0.718
C -2.288 2.613 -1.504
N -3.279 3.684 -1.525
C -4.526 3.015 -1.964
C -4.348 1.485 -1.740
C -3.033 1.394 -0.974
C -2.187 0.142 -1.090
C 1.238 -0.220 1.769
N 2.163 -0.412 2.692
N 3.035 -1.421 2.553
H 6.144 -4.401 1.082
H 6.383 -4.748 2.798
H 5.019 -5.464 1.934
H 5.383 -2.469 2.491
H 4.269 -3.527 3.347
H 1.962 -2.720 -0.371
H -1.144 0.496 0.750
H 0.762 1.773 -0.188
H 0.177 1.463 -1.813
H -1.284 3.097 0.323
H -0.486 3.737 -1.112
H -2.010 2.407 -2.547
H -3.404 4.007 -0.572
H -4.691 3.229 -3.019
H -5.372 3.420 -1.412
H -5.185 1.042 -1.203
H -4.257 0.969 -2.697
H -3.232 1.588 0.089
H -2.705 -0.740 -0.708
H -1.950 -0.058 -2.137
H 0.579 0.614 1.964

## C#CC[C@H](C#N)SC, C6H7NS

Frequencies (harmonic, cm-1): 65, 70, 109, 162, 185, 196, 252, 322, 333, 444, 503, 559, 654, 669, 724, 781, 854, 950, 984, 993, 1030, 1067, 1207, 1236, 1329, 1350, 1365, 1477, 1481, 1493, 2182, 2288, 3049, 3063, 3086, 3114, 3144, 3151, 3464
Zero-point energy: 295 kJ/mol
Entropy at 298.15 K (vibrations below 60 cm^-1 counted as 60): 403.8 J/(mol K)
Rotational constants (GHz): 2.796, 1.111, 0.914

15
C#CC[C@H](C#N)SC C6H7NS
C -2.715 -0.579 -1.865
C -1.620 -0.215 -1.519
C -0.287 0.176 -1.073
C 0.288 -0.821 -0.052
C -0.532 -0.876 1.158
N -1.152 -0.858 2.134
S 2.019 -0.478 0.375
C 1.831 1.019 1.359
H -3.684 -0.887 -2.168
H 0.399 0.215 -1.918
H -0.322 1.171 -0.629
H 0.307 -1.815 -0.497
H 1.476 1.854 0.762
H 2.825 1.252 1.732
H 1.167 0.841 2.202